Molecules relaxed and distorted, calculated positions (Å). Atoms in the order of the SMILES, hydrogens last

# COCCC(=O)O/N=C\CC(C)=O

1.40 eV higher:
atom x y z
C1 2.80 0.90 1.09
O2 1.89 0.47 0.10
C3 2.17 1.06 -1.16
C4 1.07 0.63 -2.10
C5 -0.25 1.18 -1.62
O6 -0.50 2.34 -1.50
O7 -1.09 0.16 -1.30
N8 -2.37 0.61 -0.90
C9 -2.97 -0.30 -0.25
C10 -2.47 -1.65 0.15
C11 -2.00 -1.59 1.61
C12 -0.60 -1.09 1.84
O13 -2.89 -1.98 2.68
H14 3.83 0.62 0.83
H15 2.75 1.98 1.22
H16 2.52 0.41 2.02
H17 3.14 0.73 -1.53
H18 2.18 2.15 -1.07
H19 1.03 -0.46 -2.17
H20 1.26 1.04 -3.09
H21 -3.97 -0.01 0.07
H22 -3.28 -2.37 0.11
H23 -1.65 -1.96 -0.50
H24 0.10 -1.83 1.45
H25 -0.43 -0.94 2.90
H26 -0.42 -0.17 1.28

Relaxed:
atom x y z
C1 2.80 0.90 1.09
O2 1.89 0.47 0.10
C3 2.17 1.06 -1.16
C4 1.07 0.63 -2.10
C5 -0.25 1.18 -1.62
O6 -0.50 2.34 -1.50
O7 -1.09 0.16 -1.30
N8 -2.37 0.61 -0.90
C9 -2.97 -0.30 -0.25
C10 -2.47 -1.65 0.15
C11 -2.00 -1.59 1.61
C12 -0.60 -1.09 1.84
O13 -2.74 -1.91 2.51
H14 3.83 0.62 0.83
H15 2.75 1.98 1.22
H16 2.52 0.41 2.02
H17 3.14 0.73 -1.53
H18 2.18 2.15 -1.07
H19 1.03 -0.46 -2.17
H20 1.26 1.04 -3.09
H21 -3.97 -0.01 0.07
H22 -3.28 -2.37 0.11
H23 -1.65 -1.96 -0.50
H24 0.10 -1.83 1.45
H25 -0.43 -0.94 2.90
H26 -0.42 -0.17 1.28

# C#CBCc1ccncc1

5.23 eV higher:
atom x y z
C1 2.57 -0.81 -1.47
C2 1.48 -0.57 -1.93
B3 0.04 -0.23 -2.26
C4 -1.08 -0.02 -1.12
C5 -0.77 0.34 0.18
C6 -0.18 1.27 0.65
C7 0.24 1.33 1.87
N8 0.20 0.24 2.72
C9 -0.29 -0.83 2.29
C10 -0.66 -0.91 0.79
H11 3.53 -1.00 -1.25
H12 -0.31 -0.31 -3.56
H13 -1.89 -0.60 -1.44
H14 -1.53 1.07 -1.68
H15 -0.20 2.28 -0.05
H16 0.53 2.33 2.44
H17 -0.30 -1.73 3.11
H18 -1.08 -1.92 0.65

Relaxed:
atom x y z
C1 2.56 -0.81 -1.54
C2 1.42 -0.60 -1.91
B3 0.00 -0.32 -2.34
C4 -1.12 0.08 -1.31
C5 -0.71 0.18 0.13
C6 -0.21 1.37 0.66
C7 0.20 1.40 1.98
N8 0.16 0.35 2.80
C9 -0.31 -0.79 2.29
C10 -0.75 -0.92 0.98
H11 3.55 -1.00 -1.21
H12 -0.29 -0.41 -3.49
H13 -1.94 -0.63 -1.43
H14 -1.54 1.03 -1.66
H15 -0.15 2.26 0.06
H16 0.59 2.32 2.41
H17 -0.34 -1.64 2.96
H18 -1.12 -1.87 0.63

# Nc1ccc(/C=C/[C@@H]2C[C@H]2[N+](=O)[O-])cc1

0.30 eV higher:
atom x y z
N1 -0.83 -5.24 -0.31
C2 -0.65 -3.86 -0.17
C3 -1.56 -3.14 0.60
C4 -1.43 -1.78 0.84
C5 -0.35 -1.08 0.29
C6 -0.18 0.35 0.52
C7 0.87 1.10 0.24
C8 0.95 2.58 0.51
C9 -0.28 3.41 0.68
C10 0.57 3.56 -0.59
N11 1.39 4.77 -0.72
O12 1.56 5.13 -1.86
O13 1.84 5.24 0.29
C14 0.57 -1.82 -0.49
C15 0.41 -3.14 -0.74
H16 -1.76 -5.57 -0.24
H17 -0.37 -5.60 -1.13
H18 -2.42 -3.63 1.04
H19 -2.13 -1.25 1.40
H20 -1.05 0.83 1.03
H21 1.76 0.67 -0.21
H22 1.82 2.95 1.11
H23 -1.24 2.97 0.55
H24 -0.23 4.26 1.32
H25 0.21 3.21 -1.53
H26 1.43 -1.33 -0.97
H27 1.09 -3.71 -1.35

Relaxed:
atom x y z
N1 -0.81 -5.22 -0.33
C2 -0.68 -3.85 -0.17
C3 -1.59 -3.13 0.60
C4 -1.41 -1.76 0.81
C5 -0.33 -1.07 0.25
C6 -0.19 0.36 0.52
C7 0.87 1.13 0.23
C8 0.95 2.58 0.52
C9 -0.27 3.43 0.67
C10 0.56 3.55 -0.57
N11 1.39 4.75 -0.72
O12 1.59 5.14 -1.86
O13 1.83 5.27 0.29
C14 0.57 -1.81 -0.53
C15 0.41 -3.16 -0.73
H16 -1.74 -5.57 -0.22
H17 -0.37 -5.59 -1.16
H18 -2.43 -3.64 1.05
H19 -2.13 -1.22 1.41
H20 -1.03 0.82 1.02
H21 1.75 0.69 -0.23
H22 1.80 2.91 1.09
H23 -1.24 2.98 0.53
H24 -0.21 4.25 1.36
H25 0.21 3.19 -1.52
H26 1.41 -1.31 -0.99
H27 1.12 -3.71 -1.34